**Electron affinities of radicals (computed, isolated molecules, 298.15 K, ±1.9 kJ/mol)**

radical               anion                  electron affinity (kJ/mol)
CCCP([O])(=O)O        CCCP(=O)([O-])O        399.9
CN(C)CP([O])(=O)O     CN(C)CP(=O)([O-])O     319.7
COC(=O)[CH]P(=O)(O)O  COC(=O)[CH-]P(=O)(O)O  304.1
COC(=O)CP([O])(=O)O   COC(=O)CP(=O)([O-])O   426.9
COCP([O])(=O)O        COCP(=O)([O-])O        425.8